Acidities (computed, gas phase, 298.15 K, ±0.5 kcal/mol):

C=CC=CP(=O)(O)O:

{"ion_formed": "C=CC=CP(=O)([O-])O", "atom": "O", "deprotonation_enthalpy_kcal_per_mol": 329.3}

C=CCC=CB(O)O:

{"ion_formed": "C=CCC=CB([O-])O", "atom": "O", "deprotonation_enthalpy_kcal_per_mol": 354.2}